**Enthalpies of isomers (calculated, isolated molecules, 298.15 K, from a machine-learned potential, ±0.012 eV)**

C13H14F3N

| isomer | relative enthalpy (eV) |
| --- | --- |
| NC/C=C\[C@@H]1C[C@H]1c1ccc(C(F)(F)F)cc1 | 0.061 |
| NC/C=C/[C@@H]1C[C@@H]1c1ccc(C(F)(F)F)cc1 | 0.000 |
| NC/C=C/[C@@H]1C[C@H]1c1ccc(C(F)(F)F)cc1 | 0.003 |
| NC/C=C\[C@@H]1C[C@@H]1c1ccc(C(F)(F)F)cc1 | 0.072 |

C17H23BrO4S2

| isomer | relative enthalpy (eV) |
| --- | --- |
| C[C@@H](Oc1ccc(Br)cc1S(C)(=O)=O)O[C@H]1C[C@@H]2CCC[C@H]2CS1 | 0.000 |
| C[C@@H](Oc1ccc(Br)cc1S(C)(=O)=O)O[C@@H]1C[C@@H]2CCC[C@H]2CS1 | 0.057 |
| C[C@@H](Oc1ccc(Br)cc1S(C)(=O)=O)O[C@H]1C[C@@H]2CCC[C@@H]2CS1 | 0.032 |
| C[C@@H](Oc1ccc(Br)cc1S(C)(=O)=O)O[C@@H]1C[C@@H]2CCC[C@@H]2CS1 | 0.108 |

C3H6ClFO

| isomer | relative enthalpy (eV) |
| --- | --- |
| COC[C@@H](F)Cl | 0.512 |
| OC[C@@H](F)CCl | 0.000 |

C12H18O

| isomer | relative enthalpy (eV) |
| --- | --- |
| C=CC[C@@H]1CC[C@H](C2CCC2)C1=O | 0.002 |
| C=CC[C@@H]1CC[C@@H](C2CCC2)C1=O | 0.000 |

C12H12N2O4

| isomer | relative enthalpy (eV) |
| --- | --- |
| C#Cc1nccnc1O[C@@H]1CC[C@H](C(=O)OC)O1 | 0.000 |
| C#Cc1nccnc1O[C@@H]1CC[C@@H](C(=O)OC)O1 | 0.067 |

C9H12BrClN2O

| isomer | relative enthalpy (eV) |
| --- | --- |
| CC(=O)[C@@]1(C)C[C@@H](C#N)[C@H](Cl)N[C@@H]1Br | 0.273 |
| CC(=O)[C@@]1(C)C[C@H](C#N)[C@@H](Cl)N[C@H]1Br | 0.234 |
| CC(=O)[C@@]1(C)C[C@H](C#N)[C@@H](Cl)N[C@@H]1Br | 0.000 |
| CC(=O)[C@@]1(C)C[C@@H](C#N)[C@H](Cl)N[C@H]1Br | 0.063 |

C19H30O2S

| isomer | relative enthalpy (eV) |
| --- | --- |
| O=C(O[C@@H]1CCC[C@@H]2CCCC[C@@H]2S1)[C@@H]1C[C@H]2CCCC[C@H]21 | 0.000 |
| O=C(O[C@@H]1CCC[C@@H]2CCCC[C@H]2S1)[C@@H]1C[C@@H]2CCCC[C@H]21 | 0.071 |
| O=C(O[C@@H]1CCC[C@@H]2CCCC[C@@H]2S1)[C@@H]1C[C@H]2CCCC[C@@H]21 | 0.397 |
| O=C(O[C@@H]1CCC[C@@H]2CCCC[C@@H]2S1)[C@H]1C[C@H]2CCCC[C@@H]21 | 0.365 |

C10H6N6O3S2

| isomer | relative enthalpy (eV) |
| --- | --- |
| O/N=C/Oc1nc(/C=N/c2nc(S)c3cocc3n2)ns1 | 0.075 |
| O/N=C\Oc1nc(/C=N\c2nc(S)c3cocc3n2)ns1 | 0.024 |
| O/N=C\Oc1nc(/C=N/c2nc(S)c3cocc3n2)ns1 | 0.000 |
| O/N=C/Oc1nc(/C=N\c2nc(S)c3cocc3n2)ns1 | 0.080 |